**Proton affinities (computed, isolated molecules, 298.15 K, ±2 kJ/mol)**

CN(CN)c1nncs1

{"ion_formed": "CN(CN)c1[nH+]ncs1", "atom": "N", "proton_affinity_kj_per_mol": 963.3}
{"ion_formed": "CN(CN)c1n[nH+]cs1", "atom": "N", "proton_affinity_kj_per_mol": 946.3}
{"ion_formed": "CN(C[NH3+])c1nncs1", "atom": "N", "proton_affinity_kj_per_mol": 934.1}
{"ion_formed": "C[NH+](CN)c1nncs1", "atom": "N", "proton_affinity_kj_per_mol": 879.6}

CN(CO)C1CCCC1

{"ion_formed": "C[NH+](CO)C1CCCC1", "atom": "N", "proton_affinity_kj_per_mol": 961.2}

CN(CO)c1cnon1

{"ion_formed": "C[NH+](CO)c1cnon1", "atom": "N", "proton_affinity_kj_per_mol": 833.2}
{"ion_formed": "CN(CO)c1c[nH+]on1", "atom": "N", "proton_affinity_kj_per_mol": 822.0}

CN(CO)c1nncs1

{"ion_formed": "CN(CO)c1[nH+]ncs1", "atom": "N", "proton_affinity_kj_per_mol": 932.1}
{"ion_formed": "CN(CO)c1n[nH+]cs1", "atom": "N", "proton_affinity_kj_per_mol": 914.6}
{"ion_formed": "C[NH+](CO)c1nncs1", "atom": "N", "proton_affinity_kj_per_mol": 849.2}

CN(N)c1ccn[nH]1

{"ion_formed": "CN(N)c1cc[nH+][nH]1", "atom": "N", "proton_affinity_kj_per_mol": 958.2}
{"ion_formed": "C[NH+](N)c1ccn[nH]1", "atom": "N", "proton_affinity_kj_per_mol": 864.5}
{"ion_formed": "CN([NH3+])c1ccn[nH]1", "atom": "N", "proton_affinity_kj_per_mol": 859.0}

CN(O)c1ccncn1

{"ion_formed": "CN(O)c1cc[nH+]cn1", "atom": "N", "proton_affinity_kj_per_mol": 957.6}
{"ion_formed": "CN(O)c1ccnc[nH+]1", "atom": "N", "proton_affinity_kj_per_mol": 925.6}
{"ion_formed": "C[NH+](O)c1ccncn1", "atom": "N", "proton_affinity_kj_per_mol": 860.3}

CN(O)c1ncccn1

{"ion_formed": "CN(O)c1nccc[nH+]1", "atom": "N", "proton_affinity_kj_per_mol": 935.8}
{"ion_formed": "C[NH+](O)c1ncccn1", "atom": "N", "proton_affinity_kj_per_mol": 889.5}

CN1C2CCCCCC21

{"ion_formed": "C[NH+]1C2CCCCCC21", "atom": "N", "proton_affinity_kj_per_mol": 969.8}